Conformers, calculated (gas phase, atoms numbered as in the SMILES, hydrogens last, from a machine-learned potential, ±0.4 kJ/mol):

**C[P@@](C/C=N/O)[C@@H]1C[C@@H](O)C[C@H]1O[C@@H]1CNCS1**

conformer  shape                                                                                                                                                                                         energy above the lowest (kJ/mol)
1          C1-P2-C3-C4 35°; P2-C3-C4-N5 109°; C4-N5-O6-H25 172°; C1-P2-C7-C8 83°; C8-C9-O10-H30 65°; hydrogen bond O6-H···N16 2.12 Å; hydrogen bond O10-H···O13 2.06 Å; hydrogen bond N16-H···N5 2.24 Å  0.00
2          C1-P2-C3-C4 176°; P2-C3-C4-N5 -119°; C4-N5-O6-H25 178°; C1-P2-C7-C8 -50°; C8-C9-O10-H30 81°; hydrogen bond O10-H···O13 2.13 Å                                                                 0.07
3          C1-P2-C3-C4 33°; P2-C3-C4-N5 106°; C4-N5-O6-H25 169°; C1-P2-C7-C8 83°; C8-C9-O10-H30 71°; hydrogen bond O10-H···O13 1.98 Å                                                                    3.62
4          C1-P2-C3-C4 49°; P2-C3-C4-N5 104°; C4-N5-O6-H25 -179°; C1-P2-C7-C8 -168°; C8-C9-O10-H30 78°; hydrogen bond O10-H···O13 2.11 Å                                                                 5.69
5          C1-P2-C3-C4 -177°; P2-C3-C4-N5 109°; C4-N5-O6-H25 -180°; C1-P2-C7-C8 -170°; C8-C9-O10-H30 75°; hydrogen bond O10-H···O13 2.07 Å                                                               12.32

**C[P@@](C/C=N/O)[C@H]1C[C@H](O)C[C@@H]1O[C@H]1CNCS1**

conformer  shape                                                                                                                                                           energy above the lowest (kJ/mol)
1          C1-P2-C3-C4 -169°; P2-C3-C4-N5 -118°; C4-N5-O6-H25 -170°; C1-P2-C7-C8 71°; C8-C9-O10-H30 72°; hydrogen bond O6-H···N16 2.16 Å; hydrogen bond N16-H···N5 2.19 Å  0.00
2          C1-P2-C3-C4 -76°; P2-C3-C4-N5 9°; C4-N5-O6-H25 178°; C1-P2-C7-C8 -55°; C8-C9-O10-H30 -78°; hydrogen bond O10-H···O13 2.06 Å                                     4.05
3          C1-P2-C3-C4 58°; P2-C3-C4-N5 131°; C4-N5-O6-H25 -176°; C1-P2-C7-C8 67°; C8-C9-O10-H30 178°                                                                      8.36
4          C1-P2-C3-C4 -75°; P2-C3-C4-N5 109°; C4-N5-O6-H25 -178°; C1-P2-C7-C8 -51°; C8-C9-O10-H30 -77°; hydrogen bond O10-H···O13 2.06 Å                                  10.03
5          C1-P2-C3-C4 168°; P2-C3-C4-N5 108°; C4-N5-O6-H25 -180°; C1-P2-C7-C8 -54°; C8-C9-O10-H30 -75°; hydrogen bond O10-H···O13 2.07 Å                                  10.88

**C[P@@](C/C=N/O)[C@@H]1CNCCSC1**

conformer  shape                                                                        energy above the lowest (kJ/mol)
1          C1-P2-C3-C4 50°; P2-C3-C4-N5 106°; C4-N5-O6-H20 -178°; C1-P2-C7-C8 -171°     0.00
2          C1-P2-C3-C4 52°; P2-C3-C4-N5 110°; C4-N5-O6-H20 -178°; C1-P2-C7-C8 -164°     0.69
3          C1-P2-C3-C4 -74°; P2-C3-C4-N5 112°; C4-N5-O6-H20 -179°; C1-P2-C7-C8 92°      3.54
4          C1-P2-C3-C4 -170°; P2-C3-C4-N5 -121°; C4-N5-O6-H20 -179°; C1-P2-C7-C8 -173°  4.50
5          C1-P2-C3-C4 -68°; P2-C3-C4-N5 -108°; C4-N5-O6-H20 -179°; C1-P2-C7-C8 -170°   6.98

**C[P@@](C/C=N/O)[C@H]1CNCCSC1**

conformer  shape                                                                     energy above the lowest (kJ/mol)
1          C1-P2-C3-C4 54°; P2-C3-C4-N5 110°; C4-N5-O6-H20 -178°; C1-P2-C7-C8 70°    0.00
2          C1-P2-C3-C4 -74°; P2-C3-C4-N5 110°; C4-N5-O6-H20 -179°; C1-P2-C7-C8 66°   3.22
3          C1-P2-C3-C4 -180°; P2-C3-C4-N5 -120°; C4-N5-O6-H20 179°; C1-P2-C7-C8 53°  5.03

**C[P@@](C/C=N\O)[C@@H]1CNCCSC1**

conformer  shape                                                                        energy above the lowest (kJ/mol)
1          C1-P2-C3-C4 -173°; P2-C3-C4-N5 -111°; C4-N5-O6-H20 -179°; C1-P2-C7-C8 -180°  0.00
2          C1-P2-C3-C4 -72°; P2-C3-C4-N5 -89°; C4-N5-O6-H20 -179°; C1-P2-C7-C8 -177°    1.34
3          C1-P2-C3-C4 -75°; P2-C3-C4-N5 105°; C4-N5-O6-H20 177°; C1-P2-C7-C8 67°       2.82
4          C1-P2-C3-C4 49°; P2-C3-C4-N5 97°; C4-N5-O6-H20 -170°; C1-P2-C7-C8 -176°      5.32
5          C1-P2-C3-C4 46°; P2-C3-C4-N5 100°; C4-N5-O6-H20 178°; C1-P2-C7-C8 179°       7.12

**C[P@@](C/C=N\O)[C@H]1CNCCSC1**

conformer  shape                                                                    energy above the lowest (kJ/mol)
1          C1-P2-C3-C4 -81°; P2-C3-C4-N5 104°; C4-N5-O6-H20 178°; C1-P2-C7-C8 178°  0.00
2          C1-P2-C3-C4 51°; P2-C3-C4-N5 95°; C4-N5-O6-H20 -176°; C1-P2-C7-C8 58°    3.24
3          C1-P2-C3-C4 49°; P2-C3-C4-N5 99°; C4-N5-O6-H20 176°; C1-P2-C7-C8 56°     3.80
4          C1-P2-C3-C4 46°; P2-C3-C4-N5 100°; C4-N5-O6-H20 -178°; C1-P2-C7-C8 60°   8.40
5          C1-P2-C3-C4 29°; P2-C3-C4-N5 -88°; C4-N5-O6-H20 -177°; C1-P2-C7-C8 169°  8.46